Electron affinities of radicals (calculated, isolated molecules, 298.15 K, ±0.5 kcal/mol)

{"radical": "[CH2]C(=O)NCCOS(C)(=O)=O", "anion": "[CH2-]C(=O)NCCOS(C)(=O)=O", "electron_affinity_kcal_per_mol": 48.3}
{"radical": "[CH2]S(=O)(=O)OC(C)C", "anion": "[CH2-]S(=O)(=O)OC(C)C", "electron_affinity_kcal_per_mol": 55.2}
{"radical": "CC(=O)[CH]CCOS(C)(=O)=O", "anion": "CC(=O)[CH-]CCOS(C)(=O)=O", "electron_affinity_kcal_per_mol": 55.9}
{"radical": "[CH2]S(=O)(=O)OC(C)C(C)C", "anion": "[CH2-]S(=O)(=O)OC(C)C(C)C", "electron_affinity_kcal_per_mol": 56.0}
{"radical": "[CH2]S(=O)(=O)OCCC(C)(C)C", "anion": "[CH2-]S(=O)(=O)OCCC(C)(C)C", "electron_affinity_kcal_per_mol": 57.2}
{"radical": "[CH2]C(=O)CCCOS(C)(=O)=O", "anion": "[CH2-]C(=O)CCCOS(C)(=O)=O", "electron_affinity_kcal_per_mol": 59.6}
{"radical": "[CH2]S(=O)(=O)OCCCC(C)=O", "anion": "[CH2-]S(=O)(=O)OCCCC(C)=O", "electron_affinity_kcal_per_mol": 60.0}
{"radical": "[CH2]S(=O)(=O)OC(C)Br", "anion": "[CH2-]S(=O)(=O)OC(C)Br", "electron_affinity_kcal_per_mol": 63.7}
{"radical": "[CH2]S(=O)(=O)OCCNC(C)=O", "anion": "[CH2-]S(=O)(=O)OCCNC(C)=O", "electron_affinity_kcal_per_mol": 65.7}
{"radical": "CC(=O)[N]CCOS(C)(=O)=O", "anion": "CC(=O)[N-]CCOS(C)(=O)=O", "electron_affinity_kcal_per_mol": 78.2}